Computed forces (kJ/mol/Å, ±0.9) and positions (Å), distorted molecules. Atoms in the order of the SMILES, hydrogens last

## O=C(CCCl)[C@H](O)[C@H]1CO1

Energy above the relaxed shape: 326.8 kJ/mol

atom Fx Fy Fz x y z
O1 37.1 -34.2 -267.0 1.028 0.092 -2.324
C2 379.8 150.5 386.0 0.289 0.086 -1.391
C3 -695.8 -284.5 -251.3 -1.100 0.032 -1.315
C4 460.7 103.9 -652.3 -2.032 1.003 -0.393
Cl5 -62.9 -12.3 -0.4 -1.524 2.686 -0.846
C6 -281.8 -285.4 155.9 1.071 0.283 -0.037
O7 -29.9 74.4 -214.9 2.422 0.306 -0.218
C8 313.6 136.1 -452.5 0.709 -1.018 0.929
C9 -184.8 160.3 187.4 0.934 -0.868 2.317
O10 -15.9 48.0 224.1 -0.526 -1.140 1.409
H11 94.2 21.9 210.5 -1.543 0.015 -2.423
H12 84.0 231.8 -59.4 -1.410 -1.084 -0.939
H13 153.9 -88.1 651.4 -1.515 0.854 0.392
H14 -360.2 -58.9 -5.6 -2.981 0.813 -0.621
H15 73.8 70.8 19.6 0.535 1.091 0.463
H16 73.4 -20.5 152.9 2.410 0.365 -1.239
H17 -35.1 25.0 41.5 1.175 -1.890 0.416
H18 24.0 -81.0 53.7 1.037 -1.753 2.879
H19 -28.1 -158.0 -179.3 0.964 0.101 2.962

## CSCN(C)/C=C/c1ccc(Cl)cc1

Energy above the relaxed shape: 421.7 kJ/mol

atom Fx Fy Fz x y z
C1 -399.5 -101.2 192.4 2.804 -0.261 -1.889
S2 172.5 259.7 -77.6 3.271 -1.957 -1.246
C3 -438.8 -172.8 -13.9 1.727 -2.554 -0.957
N4 27.3 137.2 -38.3 0.824 -2.210 0.172
C5 -196.0 -694.3 39.6 1.409 -2.250 1.479
C6 457.3 -1125.0 -1294.3 0.054 -1.022 0.005
C7 -500.4 1403.8 1261.5 -0.264 -0.248 0.800
C8 -171.5 -12.5 96.2 -1.131 1.028 0.482
C9 243.2 -38.2 205.4 -2.129 1.042 -0.550
C10 -2.2 -243.5 -250.2 -2.944 2.154 -0.690
C11 -232.1 331.0 100.8 -2.802 3.199 0.087
Cl12 62.0 -49.0 -17.9 -3.972 4.545 -0.037
C13 -72.0 288.2 127.3 -2.032 3.176 1.199
C14 616.3 -671.0 44.7 -1.280 2.159 1.449
H15 135.9 31.4 84.1 2.049 -0.422 -2.734
H16 176.9 -100.8 -188.6 2.150 0.277 -1.026
H17 118.3 85.5 -49.5 3.659 0.279 -2.134
H18 16.8 -90.5 52.4 1.912 -3.604 -0.876
H19 114.5 68.0 16.9 0.971 -2.598 -1.799
H20 110.7 114.4 -50.8 0.560 -2.429 2.213
H21 -31.3 313.5 -11.6 1.845 -3.426 1.548
H22 173.3 177.4 91.1 2.117 -1.538 1.658
H23 25.0 -33.5 110.0 -0.252 -0.879 -1.076
H24 -59.2 -49.4 -162.7 0.112 -0.173 1.883
H25 -32.3 -14.8 -60.1 -2.216 0.145 -1.123
H26 -65.7 17.5 -50.6 -3.652 2.134 -1.476
H27 -50.5 112.0 5.3 -2.004 3.897 1.975
H28 -198.6 56.9 -161.9 -0.501 2.065 2.340